Geometry (calculated, isolated molecules, Å, at the energy minimum)

43
C14H28Si
H 3.060 -1.794 -0.799
H -2.752 2.555 0.370
H 2.546 1.572 -1.981
H 1.303 2.858 -0.304
C 4.001 0.799 -0.526
H -1.755 2.052 1.734
C -0.786 1.777 -2.135
H -3.199 -2.893 -0.821
H -1.083 -3.110 1.436
H -0.250 2.727 -2.139
C 2.589 1.156 -0.976
H 4.561 0.370 -1.360
H 4.677 -0.852 0.762
H -4.307 -1.852 0.077
C 1.714 -0.114 -0.717
H 3.457 0.191 1.479
C -0.949 -2.351 0.663
C -3.377 -2.419 0.145
H -3.009 -0.048 -0.856
H 2.144 -1.735 0.704
H 1.209 -0.549 -1.580
H -1.693 -0.983 -1.504
C -1.727 2.355 0.687
H -3.369 -0.150 1.764
C -2.520 -0.829 1.854
C 3.781 -0.273 0.545
H 2.324 2.187 0.968
C 0.802 0.721 0.232
H -1.174 3.294 0.627
H -2.761 -1.576 2.613
C -2.024 -0.461 -0.598
H -0.267 1.097 -2.812
C 2.649 -1.121 -0.041
Si -0.927 1.061 -0.407
H -3.512 -3.205 0.891
H 0.770 0.332 1.254
H -0.715 -2.860 -0.274
H -1.664 -0.255 2.214
H -0.092 -1.738 0.937
H -1.779 1.959 -2.549
H 4.554 1.666 -0.162
C -2.211 -1.503 0.519
C 1.760 1.940 0.067
SMILES: CC(C)(C)C[Si](C)(C)[C@@H]1C[C@H]2CCC[C@H]21

55
C17H32N2O2SSi
H 3.943 1.030 4.074
C 0.275 2.038 -3.769
C -1.438 -0.208 -6.970
C -1.504 -2.432 4.265
C -0.692 1.385 -1.076
C -1.030 -0.646 0.552
H -0.176 -0.048 -3.542
H 0.783 1.992 -4.731
H 1.633 -1.747 4.547
C -1.110 -0.587 1.888
C 0.442 -3.199 2.060
H -1.029 -3.096 4.990
C 2.737 -0.552 2.187
H -2.285 -2.997 3.754
H 3.744 -0.603 4.720
H -2.288 1.856 -2.511
H -2.429 0.904 0.148
O -2.634 -0.271 -7.094
H 2.797 0.730 5.386
H 1.000 1.833 3.978
H 1.318 1.119 -0.315
H -2.374 -0.037 -4.638
H 1.992 -0.682 1.400
H -3.012 1.790 -5.876
O -0.788 0.279 -5.914
H 2.174 2.071 2.681
H -0.723 -0.548 -7.724
H 0.950 -3.898 2.727
C -1.521 1.095 -2.347
H -0.745 2.403 -0.697
C -0.722 0.893 -3.623
C 1.441 1.374 3.091
N -2.029 -0.139 -1.706
H 0.653 1.237 2.351
C -1.630 0.362 -0.368
H -0.362 -3.742 1.561
C 2.110 0.046 3.445
H 0.821 -0.094 -1.494
H -3.020 -0.312 -1.816
C 0.751 0.960 -1.232
C 1.087 -0.921 4.071
S 1.583 1.962 -2.499
H 0.582 -0.403 4.895
H -0.464 -1.436 0.066
H -1.723 2.697 -5.397
N -2.348 1.950 -5.131
H 3.185 -1.525 2.396
Si -0.251 -1.768 3.045
H -1.700 0.229 2.308
C 3.215 0.317 4.467
H 3.519 0.104 1.801
H -0.238 2.997 -3.688
C -1.648 0.754 -4.819
H -1.982 -1.624 4.819
H 1.159 -2.886 1.303
SMILES: CC(C)(C)C[Si](C)(C)/C=C/[C@@H]1N[C@H]2[C@@H]1CSC[C@@H]2[C@@H](N)OC=O